Bonds broken and formed (calculated, gas phase, 298.15 K, bond dissociation enthalpies in kJ/mol, machine-learned potential, ±2 kJ/mol)

CC(C)(CC=O)C(=O)O + CCl (chloromethane) -> CC(C)(C)C(=O)O + O=CCCl; broken C-C in CC(C)(CC=O)C(=O)O 303.3, C-Cl in CCl (chloromethane) 349.7; formed C-C in CC(C)(C)C(=O)O 333.7, C-Cl in O=CCCl 312.3; ΔH 653.0 - 646.0 = 7.0 kJ/mol

CC(C)(CC=O)C(F)(F)F + OO (hydrogen peroxide) -> CC(C)(CC(=O)O)C(F)(F)F + O (water); broken C-H in CC(C)(CC=O)C(F)(F)F 373.6, O-O in OO (hydrogen peroxide) 209.5; formed C-O in CC(C)(CC(=O)O)C(F)(F)F 457.6, H-O in O (water) 496.4; ΔH 583.1 - 954.0 = -370.9 kJ/mol